**Dissociation curves of N#CCCCF and ethylene, C=C, C···C, calculated (isolated molecules, molecules kept rigid in the shapes that they have in contact, zero with the same shapes far apart, ±0.1 kcal/mol)**

| distance (Å) | interaction energy (kcal/mol) |
| --- | --- |
| 3.12 | -1.5 |
| 3.32 | -2.6 |
| 3.52 | -2.8 |
| 3.72 | -2.7 |
| 3.92 | -2.4 |
| 4.22 | -1.9 |
| 4.52 | -1.5 |
| 5.02 | -0.9 |
| 5.52 | -0.6 |
| 6.52 | -0.3 |
| 7.52 | -0.1 |
| 9.52 | 0.0 |